# Conformers (computed, gas phase, atoms numbered as in the SMILES, hydrogens last, ±0.4 kJ/mol)

## COC(=O)N1CCC(CO)CC1

| conformer | shape | relative energy (kJ/mol) |
| --- | --- | --- |
| 1 | C1-O2-C3-O4 -1°; O2-C3-N5-C6 170°; C7-C8-C9-O10 62°; C8-C9-O10-H23 -178° | 0.00 |
| 2 | C1-O2-C3-O4 1°; O2-C3-N5-C6 -7°; C7-C8-C9-O10 -176°; C8-C9-O10-H23 179° | 0.28 |
| 3 | C1-O2-C3-O4 1°; O2-C3-N5-C6 -7°; C7-C8-C9-O10 -59°; C8-C9-O10-H23 -68° | 0.89 |
| 4 | C1-O2-C3-O4 -1°; O2-C3-N5-C6 11°; C7-C8-C9-O10 -62°; C8-C9-O10-H23 74° | 1.05 |
| 5 | C1-O2-C3-O4 2°; O2-C3-N5-C6 -8°; C7-C8-C9-O10 178°; C8-C9-O10-H23 -67° | 1.33 |

## COC(=O)N1CCC(Cc2ccccc2)CC1

| conformer | shape | relative energy (kJ/mol) |
| --- | --- | --- |
| 1 | C1-O2-C3-O4 -1°; O2-C3-N5-C6 8°; C7-C8-C9-C10 61°; C8-C9-C10-C11 74° | 0.00 |
| 2 | C1-O2-C3-O4 1°; O2-C3-N5-C6 -7°; C7-C8-C9-C10 175°; C8-C9-C10-C11 104° | 0.13 |
| 3 | C1-O2-C3-O4 -1°; O2-C3-N5-C6 7°; C7-C8-C9-C10 176°; C8-C9-C10-C11 104° | 0.23 |
| 4 | C1-O2-C3-O4 -1°; O2-C3-N5-C6 4°; C7-C8-C9-C10 -62°; C8-C9-C10-C11 90° | 3.72 |

## COC(=O)N1CCC(OC(C)=O)CC1

| conformer | shape | relative energy (kJ/mol) |
| --- | --- | --- |
| 1 | C1-O2-C3-O4 1°; O2-C3-N5-C6 -6°; C7-C8-O9-C10 -81°; C8-O9-C10-C11 -179° | 0.00 |
| 2 | C1-O2-C3-O4 1°; O2-C3-N5-C6 -3°; C7-C8-O9-C10 -158°; C8-O9-C10-C11 -179° | 0.27 |
| 3 | C1-O2-C3-O4 1°; O2-C3-N5-C6 -6°; C7-C8-O9-C10 81°; C8-O9-C10-C11 178° | 0.58 |
| 4 | C1-O2-C3-O4 1°; O2-C3-N5-C6 -8°; C7-C8-O9-C10 159°; C8-O9-C10-C11 179° | 0.69 |
| 5 | C1-O2-C3-O4 1°; O2-C3-N5-C6 -168°; C7-C8-O9-C10 65°; C8-O9-C10-C11 178° | 11.90 |

## COC(=O)N1CCC(SC)CC1

| conformer | shape | relative energy (kJ/mol) |
| --- | --- | --- |
| 1 | C1-O2-C3-O4 1°; O2-C3-N5-C6 -9°; C7-C8-S9-C10 -172° | 0.00 |
| 2 | C1-O2-C3-O4 1°; O2-C3-N5-C6 -174°; C7-C8-S9-C10 172° | 0.19 |
| 3 | C1-O2-C3-O4 1°; O2-C3-N5-C6 -177°; C7-C8-S9-C10 171° | 0.19 |
| 4 | C1-O2-C3-O4 1°; O2-C3-N5-C6 -5°; C7-C8-S9-C10 64° | 1.79 |
| 5 | C1-O2-C3-O4 -1°; O2-C3-N5-C6 178°; C7-C8-S9-C10 167° | 16.69 |

## COC(=O)N1CCC([N+](=O)[O-])CC1

| conformer | shape | relative energy (kJ/mol) |
| --- | --- | --- |
| 1 | C1-O2-C3-O4 -2°; O2-C3-N5-C6 175°; C7-C8-N9-O10 63° | 0.00 |
| 2 | C1-O2-C3-O4 2°; O2-C3-N5-C6 -169°; C7-C8-N9-O10 51° | 0.55 |
| 3 | C1-O2-C3-O4 0°; O2-C3-N5-C6 175°; C7-C8-N9-O10 -131° | 1.60 |
| 4 | C1-O2-C3-O4 -1°; O2-C3-N5-C6 -2°; C7-C8-N9-O10 33° | 16.18 |

## COC(=O)N1CCC(c2ccccc2)CC1

| conformer | shape | relative energy (kJ/mol) |
| --- | --- | --- |
| 1 | C1-O2-C3-O4 2°; O2-C3-N5-C6 -13°; C7-C8-C9-C10 121° | 0.00 |
| 2 | C1-O2-C3-O4 1°; O2-C3-N5-C6 -7°; C7-C8-C9-C10 -64° | 0.21 |
| 3 | C1-O2-C3-O4 2°; O2-C3-N5-C6 -176°; C7-C8-C9-C10 -63° | 0.33 |